## Vibrations, computed (gas phase, harmonic)

### C1C[C@@H]2CC[C@@H](/N=N/[C@H]3OCC[C@H]4OC[C@H]43)[C@H]2C1, C14H22N2O2

Harmonic vibrations (cm^-1): 10, 32, 47, 52, 66, 91, 115, 154, 189, 203, 273, 285, 300, 356, 384, 415, 421, 468, 503, 542, 557, 589, 599, 634, 705, 746, 766, 778, 816, 838, 840, 866, 886, 899, 905, 923, 944, 960, 970, 978, 982, 995, 1007, 1022, 1033, 1047, 1075, 1086, 1099, 1109, 1112, 1127, 1143, 1144, 1171, 1177, 1189, 1199, 1227, 1230, 1250, 1252, 1261, 1272, 1284, 1290, 1301, 1302, 1311, 1322, 1322, 1329, 1339, 1351, 1360, 1361, 1375, 1378, 1386, 1395, 1401, 1410, 1413, 1464, 1484, 1492, 1503, 1509, 1520, 1520, 1541, 1606, 2987, 3016, 3038, 3038, 3043, 3045, 3054, 3056, 3057, 3066, 3067, 3067, 3078, 3092, 3100, 3101, 3104, 3105, 3114, 3119, 3120, 3128
Zero-point energy: 9.620 eV
Entropy at 298.15 K (vibrations below 60 cm^-1 counted as 60): 538.5 J/(mol K)
Rotational constants (GHz): 1.018, 0.199, 0.178

### C1C[C@@H]2CC[C@H](Sc3nn[nH]n3)C[C@@H]2C1, C10H16N4S

Harmonic vibrations (cm^-1): 30, 48, 60, 88, 115, 186, 201, 237, 260, 280, 330, 350, 400, 418, 456, 527, 581, 582, 614, 665, 722, 747, 776, 788, 799, 856, 892, 898, 908, 928, 949, 992, 1014, 1024, 1040, 1046, 1053, 1070, 1090, 1114, 1144, 1152, 1168, 1169, 1198, 1205, 1234, 1244, 1245, 1269, 1289, 1294, 1300, 1302, 1324, 1328, 1339, 1361, 1363, 1376, 1387, 1398, 1402, 1415, 1486, 1491, 1494, 1496, 1496, 1508, 1524, 3016, 3019, 3030, 3037, 3038, 3049, 3053, 3063, 3066, 3071, 3079, 3086, 3095, 3104, 3115, 3663
Zero-point energy: 7.199 eV
Entropy at 298.15 K (vibrations below 60 cm^-1 counted as 60): 481.9 J/(mol K)
Rotational constants (GHz): 1.588, 0.260, 0.243

### C1C[C@H]2CC[C@@H]12, C6H10

Harmonic vibrations (cm^-1): 118, 312, 364, 622, 716, 748, 769, 818, 894, 903, 907, 945, 980, 1007, 1034, 1057, 1124, 1142, 1201, 1207, 1233, 1236, 1262, 1262, 1281, 1296, 1312, 1325, 1478, 1483, 1495, 1506, 3051, 3053, 3059, 3060, 3096, 3103, 3108, 3109, 3123, 3130
Zero-point energy: 3.963 eV
Entropy at 298.15 K (vibrations below 60 cm^-1 counted as 60): 301.1 J/(mol K)
Rotational constants (GHz): 6.254, 3.956, 3.111

### C1C[C@@H]2CC[C@@]23CC[C@@H]3N1, C9H15N

Harmonic vibrations (cm^-1): 156, 200, 217, 264, 312, 379, 394, 445, 514, 522, 581, 674, 742, 781, 788, 815, 856, 882, 893, 902, 933, 947, 962, 1011, 1014, 1018, 1084, 1119, 1132, 1137, 1149, 1167, 1198, 1206, 1230, 1235, 1246, 1249, 1263, 1266, 1283, 1318, 1329, 1349, 1364, 1392, 1424, 1466, 1481, 1486, 1490, 1499, 1508, 1525, 2940, 3026, 3032, 3055, 3060, 3065, 3069, 3071, 3072, 3084, 3109, 3120, 3129, 3134, 3543
Zero-point energy: 6.218 eV
Entropy at 298.15 K (vibrations below 60 cm^-1 counted as 60): 364.7 J/(mol K)
Rotational constants (GHz): 1.948, 1.549, 1.126

### C1C[C@@H]2CC[C@]23CC[C@@H]3N1, C9H15N

Harmonic vibrations (cm^-1): 145, 187, 219, 258, 298, 384, 409, 441, 514, 519, 601, 679, 730, 749, 781, 840, 849, 873, 891, 901, 928, 953, 956, 974, 1014, 1024, 1087, 1104, 1134, 1141, 1170, 1178, 1184, 1210, 1224, 1238, 1248, 1257, 1261, 1271, 1278, 1295, 1312, 1331, 1365, 1379, 1419, 1476, 1484, 1487, 1492, 1502, 1505, 1517, 2997, 3039, 3054, 3058, 3060, 3062, 3069, 3079, 3080, 3106, 3110, 3112, 3124, 3131, 3519
Zero-point energy: 6.216 eV
Entropy at 298.15 K (vibrations below 60 cm^-1 counted as 60): 366.2 J/(mol K)
Rotational constants (GHz): 1.962, 1.514, 1.117

### C1C[C@@H]2CC[C@]23CC[C@H]3N1, C9H15N

Harmonic vibrations (cm^-1): 180, 205, 213, 232, 284, 401, 433, 484, 511, 556, 602, 621, 709, 791, 799, 814, 821, 851, 882, 893, 908, 915, 970, 993, 1020, 1039, 1068, 1103, 1125, 1130, 1157, 1172, 1188, 1211, 1213, 1222, 1232, 1242, 1259, 1273, 1301, 1311, 1326, 1335, 1368, 1434, 1482, 1488, 1494, 1504, 1505, 1507, 1537, 1584, 2905, 2965, 3042, 3051, 3055, 3062, 3065, 3069, 3086, 3106, 3117, 3127, 3130, 3140, 3507
Zero-point energy: 6.219 eV
Entropy at 298.15 K (vibrations below 60 cm^-1 counted as 60): 364.9 J/(mol K)
Rotational constants (GHz): 1.751, 1.571, 1.030